Bond strengths of [SiH3]CC=S (calculated, gas phase, 298.15 K, ±1.6 kJ/mol)

bond	radicals formed	bond dissociation enthalpy (kJ/mol)
Si-H	[SiH2]CC=S + hydrogen atom, [H]	388.4
C-H	[SiH3]C[C]=S + hydrogen atom, [H]	379.1
C-C	[CH2][SiH3] + [CH]=S	353.5
C-H	[SiH3][CH]C=S + hydrogen atom, [H]	346.1
C-Si	[SiH3] + [CH2]C=S	286.6